Reaction enthalpies from bond strengths, calculated (isolated molecules, 298.15 K, bond dissociation enthalpies in kJ/mol, ±3 kJ/mol)

C=Cc1cccc2cc(N)[nH]c12 + bromine, BrBr -> C=Cc1cccc2cc(Br)[nH]c12 + NBr; broken C-N in C=Cc1cccc2cc(N)[nH]c12 457.8, Br-Br in bromine, BrBr 192.5; formed C-Br in C=Cc1cccc2cc(Br)[nH]c12 362.6, N-Br in NBr 217.8; ΔH 650.3 - 580.4 = 69.9 kJ/mol

C=Cc1cccc2cc(OC(C)=O)[nH]c12 + hydrogen chloride, Cl -> vinyl chloride, C=CCl + CC(=O)Oc1cc2ccccc2[nH]1; broken C-C in C=Cc1cccc2cc(OC(C)=O)[nH]c12 490.7, Cl-H in hydrogen chloride, Cl 431.1; formed C-Cl in vinyl chloride, C=CCl 396.0, C-H in CC(=O)Oc1cc2ccccc2[nH]1 475.7; ΔH 921.8 - 871.7 = 50.1 kJ/mol